## Bond lengths and angles (computed, gas phase, atoms numbered as in the SMILES, hydrogens last)

### CC(=O)N/C=C/[C@@H](C=O)P(C)C

bond: length (Å)
- C1-C2: 1.507
- C2=O3: 1.215
- C2-N4: 1.371
- N4-C5: 1.395
- C5=C6: 1.335
- C6-C7: 1.487
- C7-C8: 1.504
- C8=O9: 1.208
- C7-P10: 1.894
- P10-C11: 1.835
- P10-C12: 1.831
- C1-H13: 1.088
- C1-H14: 1.088
- C1-H15: 1.087
- N4-H16: 1.004
- C5-H17: 1.081
- C6-H18: 1.083
- C7-H19: 1.094
- C8-H20: 1.103
- C11-H21: 1.090
- C11-H22: 1.090
- C11-H23: 1.089
- C12-H24: 1.089
- C12-H25: 1.090
- C12-H26: 1.090

angle: value (degrees)
- C1-C2-O3: 122.4
- C1-C2-N4: 115.3
- O3-C2-N4: 122.2
- C2-N4-C5: 122.3
- N4-C5-C6: 123.7
- C5-C6-C7: 123.0
- C6-C7-C8: 113.1
- C6-C7-P10: 115.8
- C8-C7-P10: 104.0
- C7-C8-O9: 124.1
- C7-P10-C11: 99.7
- C7-P10-C12: 99.2
- C11-P10-C12: 100.0

### NC[C@@H]1CCC(=O)O1

bond: length (Å)
- N1-C2: 1.456
- C2-C3: 1.513
- C3-C4: 1.526
- C4-C5: 1.521
- C5-C6: 1.513
- C6=O7: 1.195
- C6-O8: 1.359
- O8-C3: 1.444
- N1-H9: 1.012
- N1-H10: 1.010
- C2-H11: 1.095
- C2-H12: 1.091
- C3-H13: 1.093
- C4-H14: 1.087
- C4-H15: 1.088
- C5-H16: 1.091
- C5-H17: 1.085

angle: value (degrees)
- N1-C2-C3: 110.2
- C2-C3-C4: 115.6
- C2-C3-O8: 107.8
- C4-C3-O8: 105.2
- C3-C4-C5: 102.4
- C4-C5-C6: 103.4
- C5-C6-O7: 128.6
- C5-C6-O8: 109.2
- O7-C6-O8: 122.2
- C6-O8-C3: 111.0

### C[S@@](=O)[C@@](C)(N)C#N

bond: length (Å)
- C1-S2: 1.792
- S2=O3: 1.485
- S2-C4: 1.902
- C4-C5: 1.522
- C4-N6: 1.433
- C4-C7: 1.460
- C7#N8: 1.157
- C1-H9: 1.089
- C1-H10: 1.087
- C1-H11: 1.088
- C5-H12: 1.088
- C5-H13: 1.087
- C5-H14: 1.089
- N6-H15: 1.017
- N6-H16: 1.011

angle: value (degrees)
- C1-S2-O3: 106.3
- C1-S2-C4: 98.4
- O3-S2-C4: 101.6
- S2-C4-C5: 104.2
- S2-C4-N6: 110.9
- S2-C4-C7: 107.8
- C5-C4-N6: 110.4
- C5-C4-C7: 111.8
- N6-C4-C7: 111.5
- C4-C7-N8: 176.5

### C[S@@](=O)[C@](C)(N)C#N

bond: length (Å)
- C1-S2: 1.795
- S2=O3: 1.483
- S2-C4: 1.888
- C4-C5: 1.519
- C4-N6: 1.443
- C4-C7: 1.462
- C7#N8: 1.157
- C1-H9: 1.087
- C1-H10: 1.087
- C1-H11: 1.089
- C5-H12: 1.086
- C5-H13: 1.090
- C5-H14: 1.087
- N6-H15: 1.015
- N6-H16: 1.013

angle: value (degrees)
- C1-S2-O3: 107.1
- C1-S2-C4: 99.8
- O3-S2-C4: 103.4
- S2-C4-C5: 110.3
- S2-C4-N6: 106.8
- S2-C4-C7: 106.3
- C5-C4-N6: 109.9
- C5-C4-C7: 112.5
- N6-C4-C7: 110.8
- C4-C7-N8: 175.5

### COC(=O)[SiH2]CP(C)C

bond: length (Å)
- C1-O2: 1.436
- O2-C3: 1.347
- C3=O4: 1.210
- C3-Si5: 1.913
- Si5-C6: 1.861
- C6-P7: 1.845
- P7-C8: 1.836
- P7-C9: 1.838
- C1-H10: 1.087
- C1-H11: 1.087
- C1-H12: 1.083
- Si5-H13: 1.475
- Si5-H14: 1.474
- C6-H15: 1.095
- C6-H16: 1.092
- C8-H17: 1.091
- C8-H18: 1.090
- C8-H19: 1.089
- C9-H20: 1.090
- C9-H21: 1.091
- C9-H22: 1.091

angle: value (degrees)
- C1-O2-C3: 114.7
- O2-C3-O4: 122.8
- O2-C3-Si5: 114.5
- O4-C3-Si5: 122.7
- C3-Si5-C6: 106.6
- Si5-C6-P7: 114.0
- C6-P7-C8: 99.3
- C6-P7-C9: 100.3
- C8-P7-C9: 98.7

### O=C1CC[C@@H]([N+](=O)[O-])C[C@H]1[N+](=O)[O-]

bond: length (Å)
- O1=C2: 1.202
- C2-C3: 1.509
- C3-C4: 1.531
- C4-C5: 1.521
- C5-N6: 1.502
- N6=O7: 1.220
- N6-O8: 1.221
- C5-C9: 1.522
- C9-C10: 1.523
- C10-N11: 1.494
- N11=O12: 1.218
- N11-O13: 1.219
- C10-C2: 1.531
- C3-H14: 1.094
- C3-H15: 1.087
- C4-H16: 1.089
- C4-H17: 1.090
- C5-H18: 1.088
- C9-H19: 1.088
- C9-H20: 1.089
- C10-H21: 1.090

angle: value (degrees)
- O1-C2-C3: 124.4
- O1-C2-C10: 122.4
- C3-C2-C10: 113.1
- C2-C3-C4: 110.9
- C3-C4-C5: 109.9
- C4-C5-N6: 109.0
- C4-C5-C9: 111.7
- N6-C5-C9: 108.6
- C5-N6-O7: 117.1
- C5-N6-O8: 117.3
- O7-N6-O8: 125.6
- C5-C9-C10: 108.6
- C9-C10-N11: 111.7
- C9-C10-C2: 110.9